## Proton affinities, calculated (isolated molecules, 298.15 K, ±0.02 eV)

### CC(=O)CC1CC=CC(=O)C1

ion formed: atom, proton affinity (eV)
CC(=O)CC1CC=CC(=[OH+])C1: O, 9.199
CC(=[OH+])CC1CC=CC(=O)C1: O, 9.049

### CC(=O)NC1CC=CC(=O)C1

CC(=[OH+])NC1CC=CC(=O)C1: O, 9.217